## Isomers of C10H16O, calculated (gas phase, 298.15 K, from a machine-learned potential, ±0.009 eV)

| isomer | relative enthalpy (eV) |
| --- | --- |
| C=CC/C=C\[C@@H](CC)OC=C | 0.039 |
| C=CC/C=C/[C@@H](CC)OC=C | 0.000 |